Tautomers (computed, gas phase, 298.15 K, ±3 kJ/mol)

| tautomer A | tautomer B | ΔH (A to B) (kJ/mol) | ΔG (A to B) (kJ/mol) | B at equilibrium (%) |
| --- | --- | --- | --- | --- |
| NC(C(=O)NCC1CC1)c1ccc([N+](=O)[O-])cc1 | N=C(c1ccc([N+](=O)[O-])cc1)C(O)NCC1CC1 | 88 | 89 | <1 |
| NC(C(=O)NCC1CC1)c1ccc([N+](=O)[O-])cc1 | NC(C(O)=NCC1CC1)c1ccc([N+](=O)[O-])cc1 | 58 | 59 | <1 |
| NC(C(=O)NCC1CC1)c1ccc([N+](=O)[O-])cc1 | NC(=C(O)NCC1CC1)c1ccc([N+](=O)[O-])cc1 | 72 | 74 | <1 |
| NC(C(=O)NCC1CO1)c1ccc(Cl)cc1 | NC(=C(O)NCC1CO1)c1ccc(Cl)cc1 | 99 | 97 | <1 |
| NC(C(=O)NCC1CO1)c1ccc(Cl)cc1 | N=C(c1ccc(Cl)cc1)C(O)NCC1CO1 | 90 | 90 | <1 |
| NC(C(=O)NCC1CO1)c1ccc(Cl)cc1 | NC(C(O)=NCC1CO1)c1ccc(Cl)cc1 | 60 | 62 | <1 |